**Bond lengths and angles of C#C[C@@H]1N[C@H]1O, computed (isolated molecules, atoms numbered as in the SMILES, hydrogens last)**

bond	length (Å)
C1#C2	1.206
C2-C3	1.437
C3-N4	1.492
N4-C5	1.440
C5-O6	1.380
C5-C3	1.487

angle	value (degrees)
C1-C2-C3	178.4
C2-C3-N4	118.8
C2-C3-C5	119.6
N4-C3-C5	57.8
C3-N4-C5	60.9
N4-C5-O6	116.3
N4-C5-C3	61.2
O6-C5-C3	121.9